**Calculated electron affinities of radicals (gas phase, 298.15 K, machine-learned potential, ±0.03 eV)**

radical: anion | electron affinity (eV)
c1cc(CCC2CCCCCS2)c2c(c1)[N]CO2: c1cc(CCC2CCCCCS2)c2c(c1)[N-]CO2 | 1.630